## Bond lengths and angles, calculated (gas phase, atoms numbered as in the SMILES, hydrogens last)

### N#CC(=O)c1ncccc1C(F)F

bond,length (Å)
N1#C2,1.157
C2-C3,1.476
C3=O4,1.207
C3-C5,1.490
C5:N6,1.334
N6:C7,1.330
C7:C8,1.390
C8:C9,1.387
C9:C10,1.390
C10-C11,1.509
C11-F12,1.356
C11-F13,1.358
C10:C5,1.400

angle,value (degrees)
N1-C2-C3,174.5
C2-C3-O4,119.7
C2-C3-C5,115.3
O4-C3-C5,124.9
C3-C5-N6,113.7
C3-C5-C10,122.6
N6-C5-C10,123.7
C5-N6-C7,118.2
N6-C7-C8,122.7
C7-C8-C9,118.8
C8-C9-C10,119.4
C9-C10-C11,119.9
C9-C10-C5,117.2
C11-C10-C5,122.9

### N#C[C@@H]([C@@H]1CN1)N(C(N)=O)C(F)(F)F

bond,length (Å)
N1#C2,1.155
C2-C3,1.470
C3-C4,1.509
C4-C5,1.477
C5-N6,1.469
C3-N7,1.470
N7-C8,1.415
C8-N9,1.350
C8=O10,1.215
N7-C11,1.415
C11-F12,1.335
C11-F13,1.342
C11-F14,1.323
N6-C4,1.463

angle,value (degrees)
N1-C2-C3,177.5
C2-C3-C4,111.8
C2-C3-N7,111.3
C4-C3-N7,114.3
C3-C4-C5,117.7
C3-C4-N6,117.6
C5-C4-N6,60.0
C4-C5-N6,59.6
C5-N6-C4,60.5
C3-N7-C8,114.9
C3-N7-C11,119.2
C8-N7-C11,120.5
N7-C8-N9,116.2
N7-C8-O10,120.6

### N#C[C@@H]([C@H]1CN1)N(C(N)=O)C(F)(F)F

bond,length (Å)
N1#C2,1.155
C2-C3,1.471
C3-C4,1.511
C4-C5,1.477
C5-N6,1.472
C3-N7,1.466
N7-C8,1.415
C8-N9,1.356
C8=O10,1.211
N7-C11,1.411
C11-F12,1.342
C11-F13,1.324
C11-F14,1.339
N6-C4,1.462

angle,value (degrees)
N1-C2-C3,178.6
C2-C3-C4,111.6
C2-C3-N7,111.3
C4-C3-N7,114.3
C3-C4-C5,118.5
C3-C4-N6,113.0
C5-C4-N6,60.1
C4-C5-N6,59.4
C5-N6-C4,60.5
C3-N7-C8,115.5
C3-N7-C11,119.3
C8-N7-C11,121.4
N7-C8-N9,116.2
N7-C8-O10,120.7

### N#CC(/C=N/O)=C(\OC(=O)c1ccccc1)c1nnn[nH]1

bond,length (Å)
N1#C2,1.157
C2-C3,1.436
C3-C4,1.455
C4=N5,1.280
N5-O6,1.382
C3=C7,1.351
C7-O8,1.383
O8-C9,1.364
C9=O10,1.206
C9-C11,1.473
C11:C12,1.396
C12:C13,1.386
C13:C14,1.393
C14:C15,1.391
C15:C16,1.388
C7-C17,1.461
C17:N18,1.320
N18:N19,1.355
N19:N20,1.292
N20:N21,1.336
C16:C11,1.395
N21:C17,1.341

angle,value (degrees)
N1-C2-C3,177.5
C2-C3-C4,118.5
C2-C3-C7,117.2
C4-C3-C7,124.3
C3-C4-N5,117.1
C4-N5-O6,110.6
C3-C7-O8,116.8
C3-C7-C17,124.3
O8-C7-C17,118.5
C7-O8-C9,119.2
O8-C9-O10,122.4
O8-C9-C11,111.8
O10-C9-C11,125.8
C9-C11-C12,117.6

### N#C[C@@H]1SCC[C@@H](C[C@H](C#N)C(F)F)[C@H]1C(=O)O

bond,length (Å)
N1#C2,1.157
C2-C3,1.464
C3-S4,1.812
S4-C5,1.807
C5-C6,1.521
C6-C7,1.531
C7-C8,1.530
C8-C9,1.536
C9-C10,1.466
C10#N11,1.156
C9-C12,1.524
C12-F13,1.355
C12-F14,1.352
C7-C15,1.536
C15-C16,1.517
C16=O17,1.201
C16-O18,1.345
C15-C3,1.544

angle,value (degrees)
N1-C2-C3,177.1
C2-C3-S4,111.0
C2-C3-C15,110.0
S4-C3-C15,112.0
C3-S4-C5,97.1
S4-C5-C6,112.6
C5-C6-C7,113.2
C6-C7-C8,109.3
C6-C7-C15,112.7
C8-C7-C15,114.6
C7-C8-C9,114.5
C8-C9-C10,112.6
C8-C9-C12,111.5
C10-C9-C12,108.5

### N#C[C@@H](CCO)c1ccccn1

bond,length (Å)
N1#C2,1.156
C2-C3,1.464
C3-C4,1.544
C4-C5,1.524
C5-O6,1.412
C3-C7,1.515
C7:C8,1.391
C8:C9,1.388
C9:C10,1.388
C10:C11,1.388
C11:N12,1.335
N12:C7,1.339

angle,value (degrees)
N1-C2-C3,178.1
C2-C3-C4,109.4
C2-C3-C7,111.4
C4-C3-C7,112.9
C3-C4-C5,112.6
C4-C5-O6,112.5
C3-C7-C8,122.6
C3-C7-N12,114.6
C8-C7-N12,122.7
C7-C8-C9,118.7
C8-C9-C10,118.9
C9-C10-C11,118.3
C10-C11-N12,123.3
C11-N12-C7,118.0